Enthalpies of homolysis of N#CC1CCC(=O)N1 (computed, isolated molecules, 298.15 K, ±1.9 kJ/mol):

{"bond": "C-C", "radicals_formed": "[C]#N + O=C1CC[CH]N1", "enthalpy_of_homolysis_kj_per_mol": 461.3}
{"bond": "C-H", "radicals_formed": "N#C[C]1CCC(=O)N1 + hydrogen atom, [H]", "enthalpy_of_homolysis_kj_per_mol": 349.1}
{"bond": "C-H", "radicals_formed": "N#CC1[CH]CC(=O)N1 + hydrogen atom, [H]", "enthalpy_of_homolysis_kj_per_mol": 417.3}
{"bond": "C-H", "radicals_formed": "N#CC1C[CH]C(=O)N1 + hydrogen atom, [H]", "enthalpy_of_homolysis_kj_per_mol": 402.5}
{"bond": "N-H", "radicals_formed": "N#CC1CCC(=O)[N]1 + hydrogen atom, [H]", "enthalpy_of_homolysis_kj_per_mol": 461.8}